Relaxed molecules, calculated positions (Å). Atoms in the order of the SMILES, hydrogens last

COCC[C@@](O)(OC)c1ccc(OC)cc1

Aromatic bonds: C9:C10, C9:C16, C10:C11, C11:C12, C12:C15, C15:C16

34
COCC[C@@](O)(OC)c1ccc(OC)cc1
C 1.605 -2.824 -3.889
O 0.867 -2.350 -2.784
C 0.227 -1.112 -3.072
C -0.435 -0.591 -1.815
C 0.548 -0.298 -0.677
O 1.155 -1.474 -0.217
O 1.502 0.588 -1.239
C 2.554 0.942 -0.356
C -0.172 0.348 0.491
C -0.471 -0.357 1.646
C -1.169 0.241 2.697
C -1.574 1.567 2.585
O -2.256 2.249 3.545
C -2.574 1.541 4.725
C -1.278 2.286 1.424
C -0.587 1.679 0.392
H 0.954 -2.978 -4.751
H 2.394 -2.118 -4.162
H 2.051 -3.772 -3.601
H 0.967 -0.394 -3.433
H -0.521 -1.269 -3.856
H -0.962 0.330 -2.063
H -1.168 -1.309 -1.447
H 1.320 -2.018 -1.000
H 3.227 1.577 -0.925
H 3.087 0.057 -0.010
H 2.179 1.494 0.508
H -0.150 -1.384 1.732
H -1.382 -0.335 3.584
H -1.673 1.197 5.236
H -3.105 2.241 5.360
H -3.216 0.685 4.510
H -1.597 3.316 1.358
H -0.349 2.245 -0.499

CC(=O)N[C@@H]1CCC=C1C(N)=O

Double bonds: C2=O3, C8=C9, C10=O12

24
CC(=O)N[C@@H]1CCC=C1C(N)=O
C 0.761 -1.549 -2.838
C 1.054 -0.625 -1.685
O 1.872 0.284 -1.784
N 0.356 -0.850 -0.550
C 0.512 -0.040 0.655
C 0.382 -0.889 1.932
C -1.076 -0.723 2.395
C -1.485 0.566 1.745
C -0.614 0.963 0.811
C -0.800 2.211 0.016
N 0.176 2.489 -0.878
O -1.766 2.936 0.194
H 1.704 -1.872 -3.270
H 0.174 -2.418 -2.548
H 0.217 -0.990 -3.597
H -0.366 -1.548 -0.562
H 1.493 0.425 0.570
H 0.680 -1.922 1.762
H 1.044 -0.470 2.687
H -1.161 -0.690 3.480
H -1.720 -1.541 2.057
H -2.386 1.113 1.979
H 0.911 1.836 -1.116
H 0.042 3.302 -1.452

N=C(Cc1ccc(N)cc1)OCO

Double bond: N1=C2
Aromatic bonds: C4:C5, C4:C10, C5:C6, C6:C7, C7:C9, C9:C10

25
N=C(Cc1ccc(N)cc1)OCO
N -0.688 0.082 1.978
C 0.471 -0.428 1.863
C 1.290 -0.618 0.609
C 0.606 -0.137 -0.636
C 0.767 1.171 -1.086
C 0.109 1.631 -2.218
C -0.736 0.785 -2.938
N -1.444 1.256 -4.043
C -0.906 -0.528 -2.491
C -0.242 -0.976 -1.358
O 1.135 -0.899 2.934
C 0.466 -0.699 4.189
O -0.700 -1.429 4.293
H -1.019 0.391 1.069
H 2.240 -0.104 0.758
H 1.525 -1.681 0.541
H 1.419 1.845 -0.544
H 0.248 2.653 -2.548
H -1.715 0.542 -4.698
H -1.015 2.037 -4.510
H -1.561 -1.196 -3.035
H -0.386 -1.997 -1.031
H 1.164 -1.064 4.933
H 0.288 0.372 4.293
H -1.314 -1.008 3.678

CC/C=C(\Br)C1CC1

Double bond: C3=C4

C3=C4 Z: C2 and Br5 on the same side

19
CC/C=C(\Br)C1CC1
C -0.577 -2.893 0.827
C -0.484 -1.496 1.442
C 0.111 -0.518 0.481
C -0.531 0.364 -0.285
Br -2.435 0.490 -0.228
C 0.074 1.317 -1.235
C 1.473 1.823 -1.025
C 0.304 2.740 -0.801
H -0.974 -3.608 1.546
H -1.232 -2.880 -0.042
H 0.403 -3.244 0.505
H -1.474 -1.160 1.745
H 0.138 -1.533 2.337
H 1.188 -0.550 0.349
H -0.245 1.190 -2.262
H 2.082 1.974 -1.903
H 2.009 1.481 -0.153
H 0.117 3.522 -1.519
H 0.054 2.979 0.222